Torsional energies (computed, isolated molecules, the rest relaxed at each angle, atoms numbered as in the SMILES, hydrogens last, from a machine-learned potential, ±0.4 kJ/mol)

CC=C=Cc1ccc(C(F)(F)F)cc1:

| C3-C4-C5-C6 angle (degrees) | energy (kJ/mol) |
| --- | --- |
| 0 | 0.0 |
| 15 | 0.9 |
| 30 | 3.5 |
| 45 | 7.9 |
| 60 | 13.2 |
| 75 | 17.8 |
| 90 | 19.8 |
| 105 | 17.9 |
| 120 | 13.1 |
| 135 | 7.8 |
| 150 | 3.6 |
| 165 | 0.9 |
| 180 | 0.1 |
| 195 | 0.9 |
| 210 | 3.6 |
| 225 | 7.8 |
| 240 | 13.1 |
| 255 | 17.9 |
| 270 | 19.8 |
| 285 | 17.8 |
| 300 | 13.2 |
| 315 | 7.9 |
| 330 | 3.5 |
| 345 | 0.9 |

C/N=C/c1ccc(C(F)(F)F)cc1:

| C6-C7-C8-F9 angle (degrees) | energy (kJ/mol) |
| --- | --- |
| 0 | 0.0 |
| 15 | 0.0 |
| 30 | 0.2 |
| 45 | 0.3 |
| 60 | 0.4 |
| 75 | 0.3 |
| 90 | 0.1 |
| 105 | 0.0 |
| 120 | 0.0 |
| 135 | 0.0 |
| 150 | 0.1 |
| 165 | 0.3 |
| 180 | 0.4 |
| 195 | 0.3 |
| 210 | 0.1 |
| 225 | 0.0 |
| 240 | 0.0 |
| 255 | 0.0 |
| 270 | 0.1 |
| 285 | 0.3 |
| 300 | 0.4 |
| 315 | 0.3 |
| 330 | 0.2 |
| 345 | 0.0 |